Computed deprotonation enthalpy by substituent (isolated molecules, 298.15 K, ±2 kJ/mol)

{"substituent": "trifluoromethyl", "molecule": "CC(CC(F)(F)F)S(C)(=O)=O", "product": "C[C-](CC(F)(F)F)S(C)(=O)=O", "deprotonation_enthalpy_kj_per_mol": 1502.9}
{"substituent": "mercapto", "molecule": "CC(CS)S(C)(=O)=O", "product": "C[C-](CS)S(C)(=O)=O", "deprotonation_enthalpy_kj_per_mol": 1505.4}
{"substituent": "acetamido", "molecule": "CC(=O)NCC(C)S(C)(=O)=O", "product": "CC(=O)NC[C-](C)S(C)(=O)=O", "deprotonation_enthalpy_kj_per_mol": 1511.5}
{"substituent": "methylthio", "molecule": "CSCC(C)S(C)(=O)=O", "product": "CSC[C-](C)S(C)(=O)=O", "deprotonation_enthalpy_kj_per_mol": 1511.5}
{"substituent": "hydroxymethyl", "molecule": "CC(CCO)S(C)(=O)=O", "product": "C[C-](CCO)S(C)(=O)=O", "deprotonation_enthalpy_kj_per_mol": 1522.2}
{"substituent": "phenyl", "molecule": "CC(Cc1ccccc1)S(C)(=O)=O", "product": "C[C-](Cc1ccccc1)S(C)(=O)=O", "deprotonation_enthalpy_kj_per_mol": 1533.4}
{"substituent": "dimethylamino", "molecule": "CC(CN(C)C)S(C)(=O)=O", "product": "C[C-](CN(C)C)S(C)(=O)=O", "deprotonation_enthalpy_kj_per_mol": 1535.4}
{"substituent": "cyclopropyl", "molecule": "CC(CC1CC1)S(C)(=O)=O", "product": "C[C-](CC1CC1)S(C)(=O)=O", "deprotonation_enthalpy_kj_per_mol": 1545.3}